Bond dissociation enthalpies (calculated, gas phase, 298.15 K, ±2 kJ/mol)

**CC(=O)NC1CC(C2CC2)C(=O)O1**

| bond | radicals formed | bond dissociation enthalpy (kJ/mol) |
| --- | --- | --- |
| C-C | [CH3] (methyl radical) + O=[C]NC1CC(C2CC2)C(=O)O1 | 374.2 |
| C-N | C[C]=O (acetyl radical) + [NH]C1CC(C2CC2)C(=O)O1 | 399.8 |
| C-N | CC([NH])=O + O=C1O[CH]CC1C1CC1 | 405.6 |
| C-C | CC(=O)NC1C[CH]C(=O)O1 + [CH]1CC1 | 391.5 |
| C-H | [CH2]C(=O)NC1CC(C2CC2)C(=O)O1 + [H] (hydrogen atom) | 412.3 |
| N-H | CC(=O)[N]C1CC(C2CC2)C(=O)O1 + [H] (hydrogen atom) | 457.4 |
| C-H | CC(=O)N[C]1CC(C2CC2)C(=O)O1 + [H] (hydrogen atom) | 397.9 |
| C-H | CC(=O)NC1[CH]C(C2CC2)C(=O)O1 + [H] (hydrogen atom) | 415.9 |
| C-H | CC(=O)NC1C[C](C2CC2)C(=O)O1 + [H] (hydrogen atom) | 366.6 |
| C-H | CC(=O)NC1CC([C]2CC2)C(=O)O1 + [H] (hydrogen atom) | 442.3 |
| C-H | CC(=O)NC1CC(C2[CH]C2)C(=O)O1 + [H] (hydrogen atom) | 455.6 |

**N#CCC=CC(=O)CC=O**

| bond | radicals formed | bond dissociation enthalpy (kJ/mol) |
| --- | --- | --- |
| C-C | [C]#N + [CH2]C=CC(=O)CC=O | 425.3 |
| C-C | [CH2]C#N + [CH]=CC(=O)CC=O | 391.0 |
| C-C | [CH]=CCC#N + O=[C]CC=O | 407.3 |
| C-C | N#CCC=C[C]=O + [CH2]C=O | 315.7 |
| C-C | [CH2]C(=O)C=CCC#N + [CH]=O (formyl radical) | 313.9 |
| C-H | N#C[CH]C=CC(=O)CC=O + [H] (hydrogen atom) | 336.3 |
| C-H | N#CC[C]=CC(=O)CC=O + [H] (hydrogen atom) | 461.3 |
| C-H | N#CCC=[C]C(=O)CC=O + [H] (hydrogen atom) | 462.4 |
| C-H | N#CCC=CC(=O)[CH]C=O + [H] (hydrogen atom) | 373.3 |
| C-H | N#CCC=CC(=O)C[C]=O + [H] (hydrogen atom) | 374.4 |

**COC=CC(C=O)c1ccc(F)cc1**

| bond | radicals formed | bond dissociation enthalpy (kJ/mol) |
| --- | --- | --- |
| C-O | [CH3] (methyl radical) + [O]C=CC(C=O)c1ccc(F)cc1 | 252.3 |
| C-O | C[O] (methoxy radical) + [CH]=CC(C=O)c1ccc(F)cc1 | 422.5 |
| C-C | [CH]=COC + O=C[CH]c1ccc(F)cc1 | 345.3 |
| C-C | COC=C[CH]c1ccc(F)cc1 + [CH]=O (formyl radical) | 251.1 |
| C-C | COC=C[CH]C=O + Fc1cc[c]cc1 | 334.5 |
| C-F | COC=CC(C=O)c1cc[c]cc1 + [F] (fluorine atom) | 528.3 |
| C-H | [CH2]OC=CC(C=O)c1ccc(F)cc1 + [H] (hydrogen atom) | 408.5 |
| C-H | CO[C]=CC(C=O)c1ccc(F)cc1 + [H] (hydrogen atom) | 456.3 |
| C-H | COC=[C]C(C=O)c1ccc(F)cc1 + [H] (hydrogen atom) | 460.1 |
| C-H | COC=C[C](C=O)c1ccc(F)cc1 + [H] (hydrogen atom) | 304.7 |
| C-H | COC=CC([C]=O)c1ccc(F)cc1 + [H] (hydrogen atom) | 373.1 |
| C-H | COC=CC(C=O)c1[c]cc(F)cc1 + [H] (hydrogen atom) | 473.0 |
| C-H | COC=CC(C=O)c1c[c]c(F)cc1 + [H] (hydrogen atom) | 482.0 |